# Calculated isomers (gas phase, 298.15 K)

## C6H13NO3S2 (±0.2 kcal/mol)

| isomer | relative enthalpy (kcal/mol) |
| --- | --- |
| CO/C(CS(C)(=O)=O)=N/CSC | 0.0 |
| CO/C(CS(C)(=O)=O)=N\CSC | 3.2 |

## C16H19N5O (±0.3 kcal/mol)

| isomer | relative enthalpy (kcal/mol) |
| --- | --- |
| O[C@H](c1ncnc2nnccc12)[C@H]1C[C@@H]2[C@@H]3C[C@@H]3CCN[C@@H]12 | 0.0 |
| O[C@H](c1ncnc2nnccc12)[C@H]1C[C@@H]2[C@@H]3C[C@@H]3CCN[C@H]12 | 3.4 |
| O[C@H](c1ncnc2nnccc12)[C@H]1C[C@H]2[C@H]3C[C@@H]3CCN[C@H]21 | 10.9 |
| O[C@H](c1ncnc2nnccc12)[C@H]1C[C@H]2[C@H]3C[C@@H]3CCN[C@@H]21 | 24.4 |

## C12H19N5O2 (±0.3 kcal/mol)

| isomer | relative enthalpy (kcal/mol) |
| --- | --- |
| CC(C)/C(=C/c1nn[nH]c1[N+](=O)[O-])[C@H]1CCCCN1 | 0.0 |
| CC(C)/C(=C\c1nn[nH]c1[N+](=O)[O-])[C@H]1CCCCN1 | 3.1 |

## C13H13N3O2 (±0.8 kcal/mol)

| isomer | relative enthalpy (kcal/mol) |
| --- | --- |
| CC(=O)Nc1ccc2ccc(NC(C)=O)nc2c1 | 0.0 |
| CC(C)c1ccnc(-c2ccc([N+](=O)[O-])cc2)n1 | 87.3 |

## C15H26BNO6S (±0.3 kcal/mol)

| isomer | relative enthalpy (kcal/mol) |
| --- | --- |
| CC(C)[C@]12C[C@H](S(=O)(=O)CCCOC#N)[C@H](B(O)OCCO)[C@H]1C2 | 0.0 |
| CC(C)[C@]12C[C@H]1[C@H](B(O)OCCO)[C@@H](S(=O)(=O)CCCOC#N)C2 | 4.5 |

## C14H24N4O4S (±0.3 kcal/mol)

| isomer | relative enthalpy (kcal/mol) |
| --- | --- |
| C[C@H]1C[C@H]2CCOC[C@@H]2C[C@](COc2nn[nH]n2)(S(C)(=O)=O)C1 | 0.0 |
| C[C@H]1C[C@H]2CCOC[C@@H]2C[C@@](COc2nn[nH]n2)(S(C)(=O)=O)C1 | 1.4 |
| C[C@H]1C[C@@H]2CCOC[C@H]2C[C@](COc2nn[nH]n2)(S(C)(=O)=O)C1 | 4.0 |
| C[C@H]1C[C@H]2CCOC[C@H]2C[C@](COc2nn[nH]n2)(S(C)(=O)=O)C1 | 5.1 |

## C11H15NO2 (±0.2 kcal/mol)

| isomer | relative enthalpy (kcal/mol) |
| --- | --- |
| COc1ccc([C@H]2C[N@]2CCO)cc1 | 0.0 |
| COc1ccc([C@H]2C[N@@]2CCO)cc1 | 2.6 |

## C9H11N3 (±0.5 kcal/mol)

| isomer | relative enthalpy (kcal/mol) |
| --- | --- |
| C[C@](N)(C#N)c1ccc(N)cc1 | 0.0 |
| N#Cc1ccc(CC(N)N)cc1 | 0.9 |
| N#C[C@H](N)Cc1ccc(N)cc1 | 1.2 |
| N#Cc1ccc([C@H](N)CN)cc1 | 4.0 |
| C[C@](N)(C#N)Cc1ccncc1 | 5.0 |
| N#CC[C@H](CN)c1ccncc1 | 8.3 |
| N#C[C@H](CCN)c1ccncc1 | 9.4 |
| Nc1ccc([C@H]2CCN=N2)cc1 | 22.9 |
| NC/N=C/C=C/c1ccncc1 | 25.0 |
| Cc1ccc(N2CCN=N2)cc1 | 33.9 |
| [N-]=[N+]=NCCCc1ccccc1 | 38.4 |
| C=C[C@H](CC#N)N/C=C\CC#N | 40.6 |